Bond dissociation enthalpies, calculated (gas phase, 298.15 K, ±2 kJ/mol):

CC(=O)OC(=O)CCC(=O)O:

| bond | radicals formed | bond dissociation enthalpy (kJ/mol) |
| --- | --- | --- |
| C-C | [CH3] (methyl radical) + O=[C]OC(=O)CCC(=O)O | 383 |
| C-O | C[C]=O (acetyl radical) + [O]C(=O)CCC(=O)O | 383 |
| C-O | CC([O])=O + O=[C]CCC(=O)O | 381 |
| C-C | CC(=O)O[C]=O + [CH2]CC(=O)O | 382 |
| C-C | [CH2]C(=O)OC(C)=O + [CH2]C(=O)O | 349 |
| C-C | [CH2]CC(=O)OC(C)=O + O=[C]O | 396 |
| C-O | CC(=O)OC(=O)CC[C]=O + [OH] (hydroxyl radical) | 463 |
| C-H | [CH2]C(=O)OC(=O)CCC(=O)O + [H] (hydrogen atom) | 411 |
| C-H | CC(=O)OC(=O)[CH]CC(=O)O + [H] (hydrogen atom) | 405 |
| C-H | CC(=O)OC(=O)C[CH]C(=O)O + [H] (hydrogen atom) | 404 |
| O-H | CC(=O)OC(=O)CCC([O])=O + [H] (hydrogen atom) | 466 |

CC(=O)OC(=O)CCO:

| bond | radicals formed | bond dissociation enthalpy (kJ/mol) |
| --- | --- | --- |
| C-C | [CH3] (methyl radical) + O=[C]OC(=O)CCO | 381 |
| C-O | C[C]=O (acetyl radical) + [O]C(=O)CCO | 381 |
| C-O | CC([O])=O + O=[C]CCO | 377 |
| C-C | CC(=O)O[C]=O + [CH2]CO | 384 |
| C-C | [CH2]C(=O)OC(C)=O + [CH2]O | 352 |
| C-O | [CH2]CC(=O)OC(C)=O + [OH] (hydroxyl radical) | 402 |
| C-H | [CH2]C(=O)OC(=O)CCO + [H] (hydrogen atom) | 417 |
| C-H | CC(=O)OC(=O)[CH]CO + [H] (hydrogen atom) | 401 |
| C-H | CC(=O)OC(=O)C[CH]O + [H] (hydrogen atom) | 400 |
| O-H | CC(=O)OC(=O)CC[O] + [H] (hydrogen atom) | 450 |

CC(=O)OC(=O)CF:

| bond | radicals formed | bond dissociation enthalpy (kJ/mol) |
| --- | --- | --- |
| C-C | [CH3] (methyl radical) + O=[C]OC(=O)CF | 388 |
| C-O | C[C]=O (acetyl radical) + [O]C(=O)CF | 386 |
| C-O | CC([O])=O + O=[C]CF | 375 |
| C-C | CC(=O)O[C]=O + [CH2]F | 367 |
| C-F | [CH2]C(=O)OC(C)=O + [F] (fluorine atom) | 436 |
| C-H | [CH2]C(=O)OC(=O)CF + [H] (hydrogen atom) | 414 |
| C-H | CC(=O)OC(=O)[CH]F + [H] (hydrogen atom) | 389 |